Calculated bonds broken and formed (isolated molecules, 298.15 K, bond dissociation enthalpies in kJ/mol, ±2 kJ/mol)

CC(=O)c1nccc(O)n1 + Cl -> CC(=O)c1nccc(Cl)n1 + O: ΔH 40 kJ/mol
  broken: C-O in CC(=O)c1nccc(O)n1 488, Cl-H in Cl 431
  formed: C-Cl in CC(=O)c1nccc(Cl)n1 383, O-H in O 496

CC(=O)c1nccc([N+](=O)[O-])n1 + S -> CC(=O)c1ncc(S)c([N+](=O)[O-])n1 + [H][H]: ΔH 58 kJ/mol
  broken: C-H in CC(=O)c1nccc([N+](=O)[O-])n1 490, S-H in S 380
  formed: C-S in CC(=O)c1ncc(S)c([N+](=O)[O-])n1 377, H-H in [H][H] 435

CC(=O)c1nccc([Si](C)(C)C)n1 + Cl -> CC(=O)c1nccc([Si](C)(C)CCl)n1 + [H][H]: ΔH 79 kJ/mol
  broken: C-H in CC(=O)c1nccc([Si](C)(C)C)n1 423, Cl-H in Cl 431
  formed: C-Cl in CC(=O)c1nccc([Si](C)(C)CCl)n1 340, H-H in [H][H] 435

CC(=O)c1ncccn1 + Br -> CC(=O)c1nccc(Br)n1 + [H][H]: ΔH 57 kJ/mol
  broken: C-H in CC(=O)c1ncccn1 445, Br-H in Br 365
  formed: C-Br in CC(=O)c1nccc(Br)n1 318, H-H in [H][H] 435